Vibrations, computed (isolated molecules, harmonic)

**C[C@@H](c1ncno1)[C@@H]1CC(Cl)(Cl)C[C@H]1CO, C10H14Cl2N2O2**

Harmonic vibrations (cm^-1): 19, 44, 75, 98, 99, 142, 151, 191, 212, 226, 234, 257, 288, 320, 340, 361, 379, 424, 465, 506, 538, 560, 599, 649, 658, 678, 772, 793, 826, 911, 922, 924, 953, 972, 976, 986, 998, 1016, 1042, 1062, 1067, 1115, 1129, 1135, 1152, 1172, 1188, 1200, 1225, 1245, 1267, 1282, 1304, 1320, 1337, 1343, 1347, 1360, 1381, 1400, 1417, 1425, 1447, 1487, 1496, 1504, 1508, 1522, 1528, 1615, 3005, 3018, 3040, 3049, 3050, 3071, 3084, 3100, 3127, 3132, 3135, 3137, 3273, 3736
Zero-point energy: 6.543 eV
Entropy at 298.15 K (vibrations below 60 cm^-1 counted as 60): 520.4 J/(mol K)
Rotational constants (GHz): 0.596, 0.324, 0.285

**C[C@@H](c1ncno1)[C@H]1CC(Cl)(Cl)C[C@@H]1CO, C10H14Cl2N2O2**

Harmonic vibrations (cm^-1): 24, 32, 56, 84, 114, 157, 161, 178, 200, 227, 261, 270, 298, 304, 352, 370, 386, 414, 458, 493, 566, 581, 646, 653, 673, 733, 766, 785, 820, 904, 908, 924, 941, 960, 964, 974, 995, 1013, 1048, 1064, 1083, 1105, 1116, 1147, 1148, 1161, 1194, 1201, 1218, 1240, 1263, 1270, 1292, 1296, 1326, 1337, 1351, 1374, 1389, 1412, 1414, 1424, 1444, 1485, 1493, 1503, 1511, 1515, 1529, 1615, 3000, 3018, 3037, 3043, 3046, 3058, 3079, 3086, 3127, 3134, 3141, 3142, 3272, 3728
Zero-point energy: 6.542 eV
Entropy at 298.15 K (vibrations below 60 cm^-1 counted as 60): 520.7 J/(mol K)
Rotational constants (GHz): 0.872, 0.242, 0.224

**C[C@@H](c1ncno1)[C@H]1CC(Cl)(Cl)C[C@H]1CO, C10H14Cl2N2O2**

Harmonic vibrations (cm^-1): 31, 41, 42, 69, 109, 140, 166, 183, 193, 237, 242, 255, 257, 284, 314, 349, 364, 415, 418, 451, 485, 582, 640, 649, 689, 728, 770, 782, 833, 902, 913, 924, 945, 954, 971, 977, 992, 1009, 1037, 1053, 1079, 1091, 1117, 1155, 1161, 1181, 1194, 1202, 1206, 1237, 1247, 1271, 1280, 1297, 1317, 1327, 1343, 1355, 1388, 1390, 1413, 1424, 1448, 1478, 1494, 1504, 1510, 1527, 1533, 1618, 3015, 3044, 3053, 3054, 3064, 3078, 3082, 3088, 3125, 3132, 3138, 3142, 3271, 3856
Zero-point energy: 6.530 eV
Entropy at 298.15 K (vibrations below 60 cm^-1 counted as 60): 528.7 J/(mol K)
Rotational constants (GHz): 0.847, 0.244, 0.230